Geometry and vibrations (calculated, gas phase, Å, at the energy minimum)

**C=C[C@H](C=O)C[C@@H](C=C)SC, C9H14OS**

Frequencies (harmonic, cm-1): 46, 76, 92, 106, 124, 148, 163, 176, 208, 235, 271, 293, 306, 362, 404, 453, 537, 597, 672, 701, 732, 760, 865, 932, 938, 940, 958, 963, 994, 997, 1008, 1023, 1026, 1031, 1099, 1145, 1172, 1203, 1257, 1272, 1316, 1326, 1331, 1354, 1359, 1390, 1412, 1455, 1458, 1472, 1492, 1501, 1684, 1685, 1759, 2965, 3028, 3042, 3046, 3049, 3093, 3141, 3144, 3147, 3153, 3158, 3163, 3239, 3244
Zero-point energy: 549.6 kJ/mol
Entropy at 298.15 K (vibrations below 60 cm^-1 counted as 60): 474.5 J/(mol K)
Rotational constants (GHz): 1.319, 0.662, 0.536

25
C9H14OS
H -1.37 -1.35 -0.79
C 2.33 0.92 -1.26
H 0.35 2.34 1.67
H 2.38 1.94 -0.88
C 0.65 -1.95 -0.48
H 0.29 4.06 1.00
H 0.57 -2.58 -1.38
H -0.47 -2.19 2.03
C -0.40 0.14 0.45
C 0.16 3.00 0.83
H -0.38 3.24 -1.17
H 3.08 0.79 -2.04
C -2.26 -2.85 1.15
C -1.12 -2.16 1.16
H -1.18 0.44 1.15
H 0.55 0.19 0.99
H -2.56 -3.45 1.99
C -0.42 1.10 -0.73
H -1.38 1.01 -1.23
H 2.50 0.20 -0.47
H -2.91 -2.83 0.29
S 0.74 0.64 -2.06
C -0.22 2.54 -0.36
O 1.70 -1.86 0.12
C -0.63 -1.31 0.02

**C=C[C@H](C=O)C[C@@H](C=C)[N+](=O)[O-], C8H11NO3**

Frequencies (harmonic, cm-1): 27, 46, 65, 69, 74, 104, 125, 192, 252, 263, 297, 334, 365, 414, 455, 512, 615, 660, 705, 711, 780, 829, 874, 929, 959, 961, 969, 987, 1018, 1020, 1025, 1076, 1141, 1150, 1193, 1238, 1274, 1293, 1314, 1322, 1326, 1359, 1388, 1407, 1416, 1460, 1465, 1478, 1611, 1686, 1695, 1778, 2942, 3024, 3068, 3117, 3131, 3140, 3151, 3151, 3180, 3243, 3246
Zero-point energy: 479.1 kJ/mol
Entropy at 298.15 K (vibrations below 60 cm^-1 counted as 60): 481.6 J/(mol K)
Rotational constants (GHz): 1.158, 0.638, 0.564

23
C8H11NO3
H -1.27 -0.57 -3.27
O 2.43 0.80 -0.85
O 2.03 -1.33 -0.97
C 0.20 0.13 -1.08
H 0.03 0.64 3.62
H -1.30 1.09 0.06
C -0.12 -2.30 1.72
C -0.79 0.40 -3.34
H 0.45 1.85 -2.43
H -0.97 0.98 -4.23
C -0.69 -1.10 1.59
C -0.03 0.88 -2.36
H 0.26 1.89 0.14
O -0.82 2.13 2.57
C -0.26 1.07 2.65
H -1.77 -1.01 1.57
H 1.14 -0.03 1.53
H 0.96 -2.41 1.73
C 0.07 0.19 1.45
H -0.72 -3.19 1.82
C -0.23 0.92 0.15
N 1.68 -0.16 -0.96
H -0.26 -0.86 -1.12

**C=C[C@H](C=O)C[C@@H](C=C)c1ccc(F)cc1, C14H15FO**

Frequencies (harmonic, cm-1): 31, 41, 45, 78, 86, 97, 115, 133, 182, 199, 234, 278, 324, 334, 362, 416, 422, 428, 466, 490, 551, 555, 636, 644, 668, 712, 733, 772, 827, 832, 843, 854, 922, 941, 948, 954, 972, 978, 982, 1014, 1022, 1026, 1034, 1045, 1096, 1112, 1147, 1174, 1178, 1224, 1231, 1264, 1268, 1294, 1304, 1320, 1322, 1331, 1345, 1366, 1393, 1415, 1449, 1457, 1458, 1493, 1549, 1643, 1656, 1684, 1688, 1776, 2928, 3014, 3018, 3046, 3094, 3137, 3144, 3146, 3158, 3180, 3181, 3213, 3215, 3237, 3243
Zero-point energy: 662.8 kJ/mol
Entropy at 298.15 K (vibrations below 60 cm^-1 counted as 60): 530.4 J/(mol K)
Rotational constants (GHz): 0.668, 0.341, 0.289

31
C14H15FO
C -1.14 1.24 -2.70
H -1.21 1.05 -3.76
H -1.11 -1.25 0.24
C -0.27 -1.63 0.84
H -0.95 1.99 1.08
H 0.68 0.15 -2.41
C 1.12 0.42 0.26
C -2.05 2.30 -0.73
H 1.87 -1.49 0.92
H 0.28 -1.47 2.97
O 0.53 -3.85 0.32
C -1.65 -0.69 2.71
C -0.35 -3.14 0.74
C -0.09 0.74 -1.94
C 1.05 -1.11 0.30
C -2.10 2.01 -2.08
H -1.79 -0.45 3.76
H 1.21 -1.52 -0.69
F -3.11 2.50 -2.81
H 3.44 -0.88 -0.68
C -0.52 -1.25 2.27
C -0.01 1.00 -0.57
H -2.82 2.92 -0.28
C 2.44 0.94 -0.24
H 0.98 0.79 1.28
H 2.53 2.02 -0.26
C 3.47 0.20 -0.67
C -1.00 1.78 0.02
H 4.37 0.68 -1.02
H -1.31 -3.58 1.08
H -2.46 -0.45 2.03

**C=C[C@H](CC#N)C[C@H](C=C)C(=O)OC, C11H15NO2**

Frequencies (harmonic, cm-1): 18, 28, 55, 74, 77, 93, 105, 130, 152, 178, 204, 230, 286, 308, 324, 328, 348, 373, 425, 455, 480, 626, 642, 721, 764, 778, 824, 857, 911, 923, 940, 944, 950, 977, 1026, 1029, 1037, 1050, 1071, 1105, 1124, 1186, 1187, 1208, 1227, 1248, 1251, 1275, 1312, 1319, 1332, 1353, 1368, 1374, 1396, 1465, 1467, 1477, 1480, 1495, 1496, 1508, 1693, 1695, 1791, 2294, 3027, 3056, 3065, 3067, 3077, 3092, 3113, 3138, 3143, 3146, 3150, 3166, 3183, 3237, 3238
Zero-point energy: 632.6 kJ/mol
Entropy at 298.15 K (vibrations below 60 cm^-1 counted as 60): 534.9 J/(mol K)
Rotational constants (GHz): 0.813, 0.442, 0.349

29
C11H15NO2
H -1.10 0.32 -0.72
H -1.34 -1.44 1.75
H 0.30 0.54 1.35
H 1.38 -3.06 1.81
C 1.46 -1.98 1.73
H -2.61 -2.92 0.30
C 1.11 -1.40 3.03
H -0.92 4.56 -0.89
H 1.56 0.44 -2.26
H 0.87 -1.95 -0.32
C 0.04 2.11 -0.70
C -0.05 0.61 -0.78
H 0.39 -1.02 -3.82
N 0.81 -0.92 4.04
C -1.59 -2.67 0.07
C -0.09 -0.68 -2.92
O 0.98 2.77 -1.08
H 2.49 -1.73 1.51
C -0.88 -1.86 0.86
H 1.74 0.31 0.37
H -1.91 4.32 0.58
O -1.04 2.64 -0.11
C -0.99 4.06 0.07
H -1.16 -3.09 -0.83
C 0.54 -1.46 0.60
C 0.55 0.11 -2.06
C 0.69 0.05 0.45
H -1.10 -1.00 -2.73
H -0.12 4.33 0.68

**C=C[C@H](CC#N)C[C@@H](C=C)C(=O)OC, C11H15NO2**

Frequencies (harmonic, cm-1): 19, 26, 55, 69, 73, 79, 113, 124, 154, 168, 212, 240, 284, 293, 320, 336, 372, 373, 408, 460, 491, 619, 652, 703, 728, 795, 822, 858, 906, 920, 945, 946, 951, 989, 1020, 1027, 1028, 1049, 1092, 1118, 1135, 1175, 1185, 1208, 1225, 1252, 1254, 1275, 1300, 1320, 1326, 1356, 1364, 1395, 1400, 1459, 1467, 1478, 1478, 1486, 1496, 1508, 1690, 1694, 1784, 2296, 3040, 3054, 3065, 3065, 3086, 3098, 3113, 3137, 3144, 3146, 3147, 3156, 3181, 3235, 3241
Zero-point energy: 632.5 kJ/mol
Entropy at 298.15 K (vibrations below 60 cm^-1 counted as 60): 536.4 J/(mol K)
Rotational constants (GHz): 0.944, 0.421, 0.360

29
C11H15NO2
C 2.75 1.82 1.26
H -1.54 0.34 -3.03
H 1.01 -2.15 -1.60
H 1.13 2.84 0.41
H -1.20 -2.58 0.48
C 0.11 -1.93 -1.03
C 0.14 -0.66 -3.74
C -0.32 -2.78 -0.11
C -1.00 -0.58 -2.83
C -1.62 0.38 3.33
O -0.49 0.21 2.46
H -2.53 0.01 2.85
H -1.49 -0.56 -0.76
O -1.56 1.48 0.95
H 1.19 -0.21 0.80
C 1.54 1.88 0.71
H 0.21 -3.70 0.09
N 1.07 -0.72 -4.43
C 0.32 0.57 -1.02
C -0.57 -0.63 -1.35
C 0.67 0.68 0.46
H -0.20 1.49 -1.33
H -1.67 -1.41 -3.05
H 1.25 0.51 -1.59
C -0.59 0.84 1.29
H 3.35 2.71 1.41
H 3.18 0.88 1.57
H -1.75 1.44 3.56
H -1.40 -0.19 4.22

**C=C[C@H](CC#N)C[C@H](C=C)[C@H]1CO1, C11H15NO**

Frequencies (harmonic, cm-1): 36, 45, 65, 71, 77, 95, 109, 158, 202, 247, 271, 293, 317, 353, 370, 415, 459, 478, 533, 552, 677, 707, 815, 852, 858, 889, 922, 945, 946, 950, 969, 983, 1018, 1022, 1051, 1061, 1091, 1112, 1131, 1147, 1163, 1175, 1195, 1228, 1264, 1267, 1289, 1291, 1316, 1324, 1338, 1360, 1372, 1390, 1454, 1465, 1466, 1476, 1493, 1535, 1692, 1695, 2298, 3014, 3048, 3052, 3057, 3070, 3101, 3110, 3115, 3128, 3130, 3146, 3148, 3210, 3238, 3241
Zero-point energy: 619.9 kJ/mol
Entropy at 298.15 K (vibrations below 60 cm^-1 counted as 60): 506.1 J/(mol K)
Rotational constants (GHz): 1.356, 0.405, 0.370

28
C11H15NO
C 0.01 -1.88 0.61
N 0.20 1.43 -4.66
C 2.30 0.91 -1.33
H -1.94 -0.21 -0.31
H -1.02 -0.72 4.49
C 1.23 -2.40 0.51
C -0.18 0.52 -1.31
H 0.11 -0.45 -1.72
H 0.55 -0.20 3.69
C 1.07 1.31 -1.02
H -2.07 -1.01 2.23
C -0.29 -0.48 1.04
H 3.16 1.53 -1.10
H 0.65 0.03 1.27
C -0.53 -0.32 3.61
C -1.12 -0.48 2.29
C -1.03 1.25 -2.36
H -1.31 1.28 0.36
H 2.11 -1.81 0.74
O -1.21 0.77 2.98
H -1.29 2.25 -2.01
H 0.92 2.26 -0.52
C -1.02 0.31 -0.05
H -0.85 -2.50 0.36
H 2.47 -0.04 -1.82
H 1.39 -3.42 0.20
C -0.35 1.36 -3.65
H -1.97 0.71 -2.52